One bond to hydrogen stretched or pressed, calculated positions (Å) and forces (kJ/mol/Å, ±0.9). Atoms in the order of the SMILES, hydrogens last

molecule	bond	relaxed length (Å)	length (Å)	force on H, away from its neighbour (kJ/mol/Å)	energy above the relaxed shape (kJ/mol)
CC#C/C=N/Cc1cccs1	C10–H20	1.076	0.989	390.7	15.6
N#C[C@@H]1C(=O)OC[C@@H]1c1ccc(C(F)(F)F)cc1	C17–H25	1.080	1.404	-469.5	102.5

## CC#C/C=N/Cc1cccs1

atom x y z Fx Fy Fz
C1 -0.987 4.027 -2.865 -1.0 -1.1 -3.2
C2 -0.630 3.139 -1.766 0.6 0.0 0.5
C3 -0.352 2.386 -0.864 -0.4 1.3 -1.1
C4 0.047 1.536 0.214 1.8 0.3 1.0
N5 -0.641 0.522 0.561 -1.2 -0.4 0.4
C6 -0.115 -0.262 1.667 0.4 -3.9 -1.2
C7 0.134 -1.675 1.237 1.0 1.3 0.5
C8 1.238 -2.442 1.488 1.8 0.7 1.2
C9 1.126 -3.760 0.963 1.8 7.1 4.2
C10 -0.061 -3.961 0.323 118.5 314.3 175.1
S11 -1.042 -2.556 0.347 2.2 0.4 1.5
H12 -0.725 5.056 -2.628 -0.2 0.6 0.5
H13 -2.056 3.978 -3.066 2.1 0.1 0.8
H14 -0.455 3.740 -3.771 -1.3 0.4 1.8
H15 0.978 1.803 0.724 -0.7 -0.1 -0.7
H16 -0.864 -0.244 2.460 -0.4 1.0 0.5
H17 0.818 0.149 2.070 0.9 0.5 0.6
H18 2.097 -2.073 2.030 -1.2 0.1 -0.6
H19 1.892 -4.515 1.051 -0.2 0.1 0.0
H20 -0.376 -4.778 -0.137 -124.6 -322.7 -181.6

## N#C[C@@H]1C(=O)OC[C@@H]1c1ccc(C(F)(F)F)cc1

atom x y z Fx Fy Fz
N1 1.585 0.436 2.953 -2.1 -0.8 -0.2
C2 0.497 0.105 2.746 3.7 1.3 1.1
C3 -0.883 -0.257 2.466 -2.7 0.7 1.3
C4 -1.103 -1.767 2.330 0.1 -2.2 1.3
O5 -0.529 -2.647 2.887 -1.2 1.9 -1.7
O6 -2.116 -1.966 1.456 1.5 0.5 1.0
C7 -2.595 -0.715 0.933 -1.0 0.1 -1.1
C8 -1.470 0.298 1.152 1.5 -0.3 0.1
C9 -0.454 0.346 0.037 1.4 -6.2 -4.7
C10 -0.115 -0.789 -0.700 1.4 -3.6 -0.2
C11 0.857 -0.721 -1.689 -6.4 6.0 9.1
C12 1.497 0.485 -1.947 18.0 25.2 -10.1
C13 2.510 0.561 -3.051 6.6 9.3 -2.8
F14 3.210 -0.572 -3.161 -1.2 0.4 0.1
F15 3.381 1.557 -2.864 1.0 -9.0 -5.0
F16 1.924 0.773 -4.239 0.3 -1.6 2.3
C17 1.168 1.623 -1.222 186.6 353.2 -73.0
C18 0.198 1.547 -0.233 9.9 33.3 1.2
H19 -1.502 0.065 3.309 1.5 -0.7 -2.3
H20 -3.496 -0.436 1.479 0.1 -0.1 -0.4
H21 -2.834 -0.868 -0.115 0.0 0.3 0.4
H22 -1.877 1.295 1.307 -0.4 1.6 0.3
H23 -0.597 -1.738 -0.503 -0.3 0.2 -0.4
H24 1.122 -1.605 -2.250 1.6 -0.8 -2.2
H25 1.824 2.837 -1.481 -219.5 -406.0 86.3
H26 -0.050 2.431 0.340 -0.5 -2.7 -0.2